Calculated enthalpies of isomers (gas phase, 298.15 K):

C9H8FNO2 (±0.2 kcal/mol)

{"isomer": "O=[N+]([O-])/C=C\\Cc1ccc(F)cc1", "enthalpy_above_the_lowest_of_these_kcal_per_mol": 2.5}
{"isomer": "O=[N+]([O-])/C=C/Cc1ccc(F)cc1", "enthalpy_above_the_lowest_of_these_kcal_per_mol": 0.0}

C9H12BF (±0.5 kcal/mol)

{"isomer": "FCBCCc1ccccc1", "enthalpy_above_the_lowest_of_these_kcal_per_mol": 19.4}
{"isomer": "CB(C)Cc1ccc(F)cc1", "enthalpy_above_the_lowest_of_these_kcal_per_mol": 0.0}

C12H12O2 (±0.2 kcal/mol)

{"isomer": "C=C(/C=C\\C(=O)O)c1ccc(C)cc1", "enthalpy_above_the_lowest_of_these_kcal_per_mol": 5.3}
{"isomer": "C=C(/C=C/C(=O)O)c1ccc(C)cc1", "enthalpy_above_the_lowest_of_these_kcal_per_mol": 0.0}

C7H12N2 (±0.19 kcal/mol)

{"isomer": "CC(C)[N@@]1C[C@H]1CC#N", "enthalpy_above_the_lowest_of_these_kcal_per_mol": 4.4}
{"isomer": "CC(C)[N@@]1C[C@@H]1CC#N", "enthalpy_above_the_lowest_of_these_kcal_per_mol": 0.0}

C5H10BNO4 (±0.2 kcal/mol)

{"isomer": "NC[C@@H](O)/C=C/C(=O)B(O)O", "enthalpy_above_the_lowest_of_these_kcal_per_mol": 1.0}
{"isomer": "NC[C@@H](O)/C=C\\C(=O)B(O)O", "enthalpy_above_the_lowest_of_these_kcal_per_mol": 0.0}

C12H20N6OS (±0.9 kcal/mol)

{"isomer": "CN(/C(=N\\O)n1ccnn1)[C@@]12CNCC[C@@H]1CCCS2", "enthalpy_above_the_lowest_of_these_kcal_per_mol": 64.0}
{"isomer": "CO[C@@H]1[C@H]2CCSCC[C@@H]2CC[C@H]1/N=N/c1nn[nH]n1", "enthalpy_above_the_lowest_of_these_kcal_per_mol": 62.2}
{"isomer": "CC(=O)N(C[C@@]1(N)CCC[C@H]2CNS[C@@H]21)c1c[nH]nn1", "enthalpy_above_the_lowest_of_these_kcal_per_mol": 11.4}
{"isomer": "O=C(Nc1nnns1)N[C@@]12CCCC[C@H]1CCNCC2", "enthalpy_above_the_lowest_of_these_kcal_per_mol": 0.0}

C12H8ClF2N3 (±0.3 kcal/mol)

{"isomer": "FC(F)c1cc(/C=C\\c2nccnc2Cl)ccn1", "enthalpy_above_the_lowest_of_these_kcal_per_mol": 4.4}
{"isomer": "FC(F)c1cc(/C=C/c2nccnc2Cl)ccn1", "enthalpy_above_the_lowest_of_these_kcal_per_mol": 0.0}

C10H13NO (±0.2 kcal/mol)

{"isomer": "Nc1ccc(/C=C\\CCO)cc1", "enthalpy_above_the_lowest_of_these_kcal_per_mol": 1.9}
{"isomer": "Nc1ccc(/C=C/CCO)cc1", "enthalpy_above_the_lowest_of_these_kcal_per_mol": 0.0}